## Computed enthalpies of isomers (isolated molecules, 298.15 K, from a machine-learned potential, ±1.1 kJ/mol)

### C8H14O

isomer: relative enthalpy (kJ/mol)
- C=C(C)/C(C)=C\CCO: 9.3
- C=C(C)/C(C)=C/CCO: 0.0

### C18H24BrNO2S2

- O=C(N[C@H]1CC[C@H](CO[C@H]2CSC[C@H](Br)C2)SC1)c1ccccc1: 20.2
- O=C(N[C@H]1CC[C@H](CO[C@@H]2CSC[C@@H](Br)C2)SC1)c1ccccc1: 4.3
- O=C(N[C@H]1CC[C@H](CO[C@@H]2CSC[C@H](Br)C2)SC1)c1ccccc1: 1.4
- O=C(N[C@H]1CC[C@H](CO[C@H]2CSC[C@@H](Br)C2)SC1)c1ccccc1: 0.0